Vibrations (calculated, isolated molecules, harmonic):

**OB(O)C[P@@H]c1ccccc1, C7H10BO2P**

Vibrational wavenumbers, cm⁻¹: 13, 28, 60, 100, 156, 235, 257, 341, 391, 403, 436, 487, 537, 562, 626, 639, 692, 702, 708, 732, 762, 815, 862, 866, 926, 934, 991, 1008, 1016, 1034, 1044, 1048, 1092, 1100, 1130, 1158, 1174, 1205, 1304, 1353, 1365, 1422, 1449, 1469, 1518, 1617, 1635, 2395, 3050, 3107, 3163, 3179, 3189, 3197, 3209, 3848, 3851
Zero-point energy: 102.3 kcal/mol
Entropy at 298.15 K (vibrations below 60 cm^-1 counted as 60): 438.0 J/(mol K)
Rotational constants (GHz): 1.640, 0.626, 0.551

**C#C[C@@H]1NC(=O)[C@@H]1CCO, C7H9NO2**

Vibrational wavenumbers, cm⁻¹: 55, 67, 112, 187, 196, 220, 257, 310, 420, 464, 482, 509, 578, 600, 654, 677, 700, 782, 805, 846, 934, 958, 992, 1055, 1092, 1115, 1150, 1177, 1203, 1233, 1250, 1297, 1339, 1377, 1388, 1392, 1403, 1464, 1484, 1518, 1836, 2177, 2988, 3040, 3073, 3082, 3096, 3101, 3460, 3625, 3704
Zero-point energy: 95.7 kcal/mol
Entropy at 298.15 K (vibrations below 60 cm^-1 counted as 60): 410.9 J/(mol K)
Rotational constants (GHz): 2.005, 1.028, 0.771

**C#C[C@@H]1NC(=O)[C@H]1CCO, C7H9NO2**

Vibrational wavenumbers, cm⁻¹: 58, 60, 128, 169, 194, 219, 257, 309, 420, 445, 485, 503, 573, 605, 653, 677, 700, 743, 803, 909, 939, 972, 999, 1059, 1087, 1113, 1136, 1186, 1198, 1225, 1257, 1286, 1341, 1375, 1386, 1399, 1405, 1463, 1484, 1517, 1837, 2178, 2992, 3031, 3071, 3077, 3094, 3097, 3462, 3628, 3700
Zero-point energy: 95.6 kcal/mol
Entropy at 298.15 K (vibrations below 60 cm^-1 counted as 60): 412.2 J/(mol K)
Rotational constants (GHz): 2.555, 0.843, 0.686

**C#CCC(=O)SCF, C5H5FOS**

Vibrational wavenumbers, cm⁻¹: 29, 74, 80, 117, 254, 298, 306, 400, 451, 506, 587, 604, 654, 676, 752, 914, 952, 990, 1055, 1107, 1227, 1281, 1315, 1360, 1448, 1470, 1759, 2185, 3055, 3086, 3107, 3161, 3461
Zero-point energy: 55.4 kcal/mol
Entropy at 298.15 K (vibrations below 60 cm^-1 counted as 60): 395.8 J/(mol K)
Rotational constants (GHz): 3.399, 1.032, 0.845